Calculated positions (Å) and forces (kJ/mol/Å, ±0.9), a distorted molecule. Atoms in the order of the SMILES, hydrogens last

## C/C(N)=C\N

Energy above the relaxed shape: 89.3 kJ/mol

Positions:
C1 0.474 -0.505 1.253
C2 0.241 0.370 0.065
N3 1.031 1.550 0.075
C4 -0.569 0.074 -0.958
N5 -1.430 -0.933 -1.210
H6 1.525 -0.784 1.320
H7 -0.127 -1.411 1.230
H8 0.218 0.025 2.173
H9 0.804 2.165 -0.693
H10 0.924 2.064 0.940
H11 -0.696 0.791 -1.758
H12 -1.396 -1.408 -2.049
H13 -1.061 -1.847 -0.508

Forces:
C1 -0.4 3.3 1.6
C2 -12.9 -37.2 11.8
N3 3.4 0.0 -6.2
C4 105.5 252.5 -107.7
N5 2.0 -543.4 561.0
H6 1.2 -0.3 -0.7
H7 -2.8 -3.1 -1.5
H8 -0.5 -0.7 1.1
H9 -1.2 -0.7 0.0
H10 -2.0 -1.7 -0.4
H11 44.7 61.2 6.1
H12 35.4 -34.5 -249.0
H13 -172.3 304.5 -216.2

Bond to hydrogen, length, relaxed length, force on H away from its neighbour:
C1–H6 1.089 1.089 1.2
C1–H7 1.087 1.087 4.2
C1–H8 1.092 1.092 0.7
N3–H9 1.010 1.010 -0.2
N3–H10 1.012 1.012 -1.0
C4–H11 1.082 1.082 30.8
N5–H12 0.965 1.009 234.8
N5–H13 1.210 1.009 -408.0